Calculated heats of reaction (gas phase, 298.15 K, ±3 kJ/mol)

reaction: type; reaction enthalpy (kJ/mol); Gibbs energy of reaction (kJ/mol)
- NC(O)C(=O)NCCc1ccccc1 + methane, C -> CCNC(=O)C(N)O + toluene, Cc1ccccc1: exchange of groups with methane; 15.1; -0.1
- NC(O)C(=O)NCCl + water, O -> NC(O)C(=O)NCO + hydrogen chloride, Cl: exchange of chlorine for hydroxyl; 4.3; 8.0
- NC(O)C(=O)NCF + methane, C -> CC(N)O + O=CNCF: exchange of groups with methane; 45.9; 35.6
- NC(O)C(=O)NCS + chlorine, ClCl -> NC(O)(Cl)C(=O)NCS + hydrogen chloride, Cl: chlorination of a saturated carbon; -132.2; -129.0
- NC(O)C(=O)NCc1ccccc1 -> NC(=O)C(=O)NCc1ccccc1 + hydrogen, [H][H]: loss of hydrogen from the alcohol; 8.4; -29.1
- NC(S)C(=O)NCBr + chlorine, ClCl -> NC(S)(Cl)C(=O)NCBr + hydrogen chloride, Cl: chlorination of a saturated carbon; -124.1; -119.4